**Geometry and vibrations of COC(=O)n1nncc1C(C)(C)C, C8H13N3O2, calculated (gas phase, Å, at the energy minimum)**

26
COC(=O)n1nncc1C(C)(C)C C8H13N3O2
C 1.27 0.40 0.47
N -1.16 -1.80 2.20
N -1.08 -0.74 0.34
C -1.61 -0.32 -0.90
O -2.78 -0.88 -1.11
C 0.85 1.87 0.31
C 2.37 0.35 1.54
C 0.13 -0.45 0.96
H 2.73 -0.67 1.69
H 2.18 -1.18 -0.69
H -4.33 -1.03 -2.39
H 2.03 0.75 2.49
H 0.47 2.26 1.25
H 1.14 -0.11 -1.65
H 0.09 1.99 -0.46
H 3.22 0.96 1.20
H 1.72 2.46 0.03
N -1.84 -1.57 1.13
H -2.76 -0.77 -3.19
C 0.03 -1.14 2.13
O -1.05 0.44 -1.64
C 1.86 -0.15 -0.83
H 2.73 0.45 -1.12
H -3.56 0.58 -2.36
C -3.39 -0.49 -2.35
H 0.75 -1.21 2.93

Frequencies (harmonic, cm-1): 14, 99, 114, 146, 149, 170, 203, 220, 231, 255, 299, 328, 329, 346, 361, 399, 436, 489, 551, 603, 693, 715, 788, 831, 852, 860, 953, 956, 970, 979, 996, 1047, 1060, 1081, 1138, 1163, 1188, 1218, 1242, 1250, 1252, 1308, 1331, 1369, 1400, 1401, 1429, 1434, 1485, 1488, 1499, 1499, 1501, 1508, 1510, 1519, 1534, 1586, 1814, 3036, 3038, 3041, 3072, 3106, 3108, 3117, 3120, 3158, 3163, 3165, 3193, 3292
Zero-point energy: 563 kJ/mol
Entropy at 298.15 K (vibrations below 60 cm^-1 counted as 60): 466.9 J/(mol K)
Rotational constants (GHz): 1.260, 0.657, 0.479